Bond dissociation enthalpies, calculated (isolated molecules, 298.15 K, some bonds left out, machine-learned potential, ±0.5 kcal/mol)

**O=C(O)C1CCCC(O)N1**

bond: radicals formed | bond dissociation enthalpy (kcal/mol)
C-O: O=[C]C1CCCC(O)N1 + [OH] | 108.6
C-C: O=[C]O + OC1CCC[CH]N1 | 85.0
C-O: O=C(O)C1CCC[CH]N1 + [OH] | 93.7
C-H: O=C(O)C1[CH]CCC(O)N1 + [H] | 99.6
C-H: O=C(O)C1C[CH]CC(O)N1 + [H] | 99.9
C-H: O=C(O)C1CC[CH]C(O)N1 + [H] | 101.2
C-H: O=C(O)C1CCC[C](O)N1 + [H] | 93.4
O-H: [O]C1CCCC(C(=O)O)N1 + [H] | 106.1
N-H: O=C(O)C1CCCC(O)[N]1 + [H] | 97.7

**CC(=O)[SiH2]CB(O)O**

C-C: [CH3] + O=[C][SiH2]CB(O)O | 79.8
C-Si: C[C]=O + OB(O)C[SiH2] | 77.1
C-Si: CC(=O)[SiH2] + [CH2]B(O)O | 89.9
C-B: [CH2][SiH2]C(C)=O + O[B]O | 110.0
B-O: CC(=O)[SiH2]C[B]O + [OH] | 149.8
C-H: [CH2]C(=O)[SiH2]CB(O)O + [H] | 94.9
Si-H: CC(=O)[SiH]CB(O)O + [H] | 89.8
C-H: CC(=O)[SiH2][CH]B(O)O + [H] | 98.5
O-H: CC(=O)[SiH2]CB([O])O + [H] | 115.2

**CN(C)CC(=O)Nc1cccc(Br)c1**

C-N: [CH3] + C[N]CC(=O)Nc1cccc(Br)c1 | 78.4
C-N: C[N]C + [CH2]C(=O)Nc1cccc(Br)c1 | 78.8
C-C: [CH2]N(C)C + O=[C]Nc1cccc(Br)c1 | 82.7
C-N: CN(C)C[C]=O + [NH]c1cccc(Br)c1 | 86.4
C-N: CN(C)CC([NH])=O + Brc1c[c]ccc1 | 114.9
C-Br: CN(C)CC(=O)Nc1c[c]ccc1 + [Br] | 82.0
C-H: [CH2]N(C)CC(=O)Nc1cccc(Br)c1 + [H] | 94.1
C-H: CN(C)[CH]C(=O)Nc1cccc(Br)c1 + [H] | 89.7
N-H: CN(C)CC(=O)[N]c1cccc(Br)c1 + [H] | 103.1
C-H: CN(C)CC(=O)Nc1[c]ccc(Br)c1 + [H] | 113.9
C-H: CN(C)CC(=O)Nc1c[c]cc(Br)c1 + [H] | 112.6
C-H: CN(C)CC(=O)Nc1cc[c]c(Br)c1 + [H] | 114.7
C-H: CN(C)CC(=O)Nc1[c]c(Br)ccc1 + [H] | 114.5

**C=Cc1cnccc1S**

C-C: [CH]=C + Sc1[c]cncc1 | 116.1
C-S: C=Cc1[c]ccnc1 + [SH] | 86.9
C-H: [CH]=Cc1cnccc1S + [H] | 111.3
C-H: C=[C]c1cnccc1S + [H] | 101.3
C-H: C=Cc1[c]nccc1S + [H] | 106.4
C-H: C=Cc1cn[c]cc1S + [H] | 107.6
C-H: C=Cc1cnc[c]c1S + [H] | 113.1
S-H: C=Cc1cnccc1[S] + [H] | 83.5

**C#CCC=Cc1cccc(SC)c1**

C-C: [C]#C + [CH2]C=Cc1cccc(SC)c1 | 105.5
C-C: C#C[CH2] + [CH]=Cc1cccc(SC)c1 | 89.5
C-C: [CH]=CCC#C + CSc1c[c]ccc1 | 117.3
C-S: C#CCC=Cc1c[c]ccc1 + C[S] | 86.3
C-S: C#CCC=Cc1cccc([S])c1 + [CH3] | 67.3
C-H: [C]#CCC=Cc1cccc(SC)c1 + [H] | 133.4
C-H: C#C[CH]C=Cc1cccc(SC)c1 + [H] | 75.1
C-H: C#CC[C]=Cc1cccc(SC)c1 + [H] | 109.1
C-H: C#CCC=[C]c1cccc(SC)c1 + [H] | 104.5
C-H: C#CCC=Cc1[c]ccc(SC)c1 + [H] | 113.7
C-H: C#CCC=Cc1c[c]cc(SC)c1 + [H] | 112.6
C-H: C#CCC=Cc1cc[c]c(SC)c1 + [H] | 112.5
C-H: C#CCC=Cc1cccc(S[CH2])c1 + [H] | 93.8
C-H: C#CCC=Cc1[c]c(SC)ccc1 + [H] | 111.3

**c1[nH]cc2c1CCC2**

C-H: [c]1[nH]cc2c1CCC2 + [H] | 119.0
N-H: C1=C2CCCC2=C[N]1 + [H] | 93.9
C-H: [CH]1CCc2c[nH]cc21 + [H] | 88.3
C-H: [CH]1Cc2c[nH]cc2C1 + [H] | 97.0

**O=C(O)C(NC1CCC1)C1CCC1**

C-O: O=[C]C(NC1CCC1)C1CCC1 + [OH] | 108.6
C-C: O=[C]O + [CH](NC1CCC1)C1CCC1 | 84.8
C-N: O=C(O)[CH]C1CCC1 + [NH]C1CCC1 | 76.4
C-N: [NH]C(C(=O)O)C1CCC1 + [CH]1CCC1 | 87.1
C-C: O=C(O)[CH]NC1CCC1 + [CH]1CCC1 | 70.9
C-H: O=C(O)[C](NC1CCC1)C1CCC1 + [H] | 79.7
N-H: O=C(O)C([N]C1CCC1)C1CCC1 + [H] | 94.9
C-H: O=C(O)C(N[C]1CCC1)C1CCC1 + [H] | 94.0
C-H: O=C(O)C(NC1[CH]CC1)C1CCC1 + [H] | 101.0
C-H: O=C(O)C(NC1C[CH]C1)C1CCC1 + [H] | 100.6
C-H: O=C(O)C(NC1CCC1)[C]1CCC1 + [H] | 99.3
C-H: O=C(O)C(NC1CCC1)C1[CH]CC1 + [H] | 99.3
C-H: O=C(O)C(NC1CCC1)C1C[CH]C1 + [H] | 99.6

**CC(=O)NC(O)NC(=O)c1ccccc1**

C-C: [CH3] + O=[C]NC(O)NC(=O)c1ccccc1 | 90.0
C-N: C[C]=O + [NH]C(O)NC(=O)c1ccccc1 | 97.5
C-N: CC([NH])=O + O=C(N[CH]O)c1ccccc1 | 94.5
C-O: CC(=O)N[CH]NC(=O)c1ccccc1 + [OH] | 92.3
C-N: CC(=O)N[CH]O + [NH]C(=O)c1ccccc1 | 93.9
C-N: CC(=O)NC([NH])O + O=[C]c1ccccc1 | 97.2
C-C: CC(=O)NC(O)N[C]=O + [c]1ccccc1 | 102.6
C-H: [CH2]C(=O)NC(O)NC(=O)c1ccccc1 + [H] | 98.4
N-H: CC(=O)[N]C(O)NC(=O)c1ccccc1 + [H] | 111.5
C-H: CC(=O)N[C](O)NC(=O)c1ccccc1 + [H] | 88.4
O-H: CC(=O)NC([O])NC(=O)c1ccccc1 + [H] | 111.7
N-H: CC(=O)NC(O)[N]C(=O)c1ccccc1 + [H] | 109.9
C-H: CC(=O)NC(O)NC(=O)c1[c]cccc1 + [H] | 111.3
C-H: CC(=O)NC(O)NC(=O)c1c[c]ccc1 + [H] | 112.9
C-H: CC(=O)NC(O)NC(=O)c1cc[c]cc1 + [H] | 112.9